## Reaction enthalpies from bond strengths (calculated, gas phase, 298.15 K, bond dissociation enthalpies in kJ/mol, ±2 kJ/mol)

C1CC(C2CC2)=NO1 + BrBr (bromine) -> BrC1CC1 (bromocyclopropane) + BrC1=NOCC1
Broken: C-C in C1CC(C2CC2)=NO1 482, Br-Br in BrBr (bromine) 192
Formed: C-Br in BrC1CC1 (bromocyclopropane) 324, C-Br in BrC1=NOCC1 338
ΔH = 674 - 662 = 12 kJ/mol

C=C(C)C1=NOCC1 + Br (hydrogen bromide) -> C=C(C)Br + C1=NOCC1
Broken: C-C in C=C(C)C1=NOCC1 494, Br-H in Br (hydrogen bromide) 365
Formed: C-Br in C=C(C)Br 331, C-H in C1=NOCC1 473
ΔH = 859 - 804 = 55 kJ/mol

C=CCC1=NOCC1 + Cl (hydrogen chloride) -> C=CCC1=NOC(Cl)C1 + [H][H] (hydrogen)
Broken: C-H in C=CCC1=NOCC1 389, Cl-H in Cl (hydrogen chloride) 431
Formed: C-Cl in C=CCC1=NOC(Cl)C1 339, H-H in [H][H] (hydrogen) 435
ΔH = 820 - 774 = 46 kJ/mol

CC#CC1=NOCC1 + OO (hydrogen peroxide) -> OC1=NOCC1 + CC#CO
Broken: C-C in CC#CC1=NOCC1 584, O-O in OO (hydrogen peroxide) 210
Formed: C-O in OC1=NOCC1 482, C-O in CC#CO 504
ΔH = 794 - 986 = -192 kJ/mol